Computed tautomeric equilibria (isolated molecules, 298.15 K, from a machine-learned potential, ±0.5 kcal/mol)

tautomer A	tautomer B	ΔH (A to B) (kcal/mol)	ΔG (A to B) (kcal/mol)	B at equilibrium (%)
CN(C)C1=CCC(=S)C=C1	CN(C)c1ccc(S)cc1	-23.7	-24.6	>99
COOC1=CCC(=S)C=C1	COOc1ccc(S)cc1	-23.8	-24.4	>99
COc1ccc(C(=N)O)cc1	COc1ccc(C(N)=O)cc1	-11.3	-11.6	>99
COc1ccc(C=C(O)O)cc1	COc1ccc(CC(=O)O)cc1	-21.5	-21.7	>99
C=C(O)Cc1ccc(OC)cc1	COc1ccc(CC(C)=O)cc1	-11.4	-12.0	>99
COc1ccc(C=C(C)O)cc1	COc1ccc(CC(C)=O)cc1	-7.2	-7.9	>99
COc1ccc(N=C(C)O)cc1	COc1ccc(NC(C)=O)cc1	-10.5	-11.0	>99
C=C(O)Nc1ccc(OC)cc1	COc1ccc(NC(C)=O)cc1	-24.3	-25.0	>99
CS(=O)(=O)Oc1ccc(C(=N)O)cc1	CS(=O)(=O)Oc1ccc(C(N)=O)cc1	-11.7	-12.0	>99
C=C1C=CC(C(=O)OO)C=C1	Cc1ccc(C(=O)OO)cc1	-32.1	-32.7	>99